**Isomers (calculated, gas phase, 298.15 K)**

C16H27F3N2O3 (±1.4 kJ/mol):

isomer	relative enthalpy (kJ/mol)
ON[C@H]1CCC[C@H](O[C@@H]2CO[C@H]3CCCN[C@H]3C2)[C@H](C(F)(F)F)C1	30.6
ON[C@H]1CCC[C@H](O[C@H]2CO[C@@H]3CCCN[C@H]3C2)[C@H](C(F)(F)F)C1	21.3
ON[C@H]1CCC[C@H](O[C@@H]2CO[C@H]3CCCN[C@@H]3C2)[C@H](C(F)(F)F)C1	5.3
ON[C@H]1CCC[C@H](O[C@@H]2CO[C@H]3CCCN[C@@H]3C2)[C@@H](C(F)(F)F)C1	0.0

C13H15NO (±1 kJ/mol):

isomer	relative enthalpy (kJ/mol)
C1=C[C@H](c2ccncc2)[C@H]([C@H]2CO2)CC1	6.4
C1=C[C@H](c2ccncc2)[C@@H]([C@H]2CO2)CC1	5.2
C1=C[C@H](c2ccncc2)[C@H]([C@@H]2CO2)CC1	2.9
C1=C[C@H](c2ccncc2)[C@@H]([C@@H]2CO2)CC1	0.0

C5H7N5OS (±2 kJ/mol):

isomer	relative enthalpy (kJ/mol)
C#CN(OCSC)c1nnn[nH]1	583.0
NC(=O)[C@H](N)Sc1ncncn1	0.0